**Deprotonation enthalpies (computed, gas phase, 298.15 K, from a machine-learned potential, ±2 kJ/mol)**

**Cc1nccn1C(F)C(N)=O**

ion formed: atom, deprotonation enthalpy (kJ/mol)
Cc1nccn1C(F)C([NH-])=O: N, 1443.3
Cc1nccn1[C-](F)C(N)=O: C, 1500.6

**O=[N+]([O-])c1ccc(C=CC(O)[N+](=O)[O-])cc1**

O=[N+]([O-])c1ccc(C=C[C-](O)[N+](=O)[O-])cc1: C, 1336.1

**COc1ccc(C=CS(C)(=O)=O)cc1**

[CH2-]S(=O)(=O)C=Cc1ccc(OC)cc1: C, 1521.3